Reaction enthalpies from bond strengths (calculated, isolated molecules, 298.15 K, bond dissociation enthalpies in kcal/mol, from a machine-learned potential, ±0.6 kcal/mol)

CSc1cc(C(N)=O)cc(C(C)C)n1 + hydrogen chloride, Cl -> CSc1cc(C(N)=O)cc(C(C)CCl)n1 + hydrogen, [H][H]; broken C-H in CSc1cc(C(N)=O)cc(C(C)C)n1 102.4, Cl-H in hydrogen chloride, Cl 103.0; formed C-Cl in CSc1cc(C(N)=O)cc(C(C)CCl)n1 86.3, H-H in hydrogen, [H][H] 104.1; ΔH 205.4 - 190.4 = 15.0 kcal/mol